Calculated weakest bonds (isolated molecules, 298.15 K, ±0.5 kcal/mol)

molecule: weakest bond | bond dissociation enthalpy (kcal/mol)
- O=CC=CO[N+](=O)[O-]: N-O | 15.8
- CC(=O)OC1CCN([N+](=O)[O-])CC1: N-N | 48.5
- CN(C)c1cccnc1C(=O)OO: O-O | 40.0
- COOCCCCl: O-O | 38.7
- OOCCCF: O-O | 44.4
- CC(CCl)C(=O)OO: O-O | 46.5
- CN(C)c1ccc(O[N+](=O)[O-])cc1: N-O | 12.3
- O=C(O)CCC(=O)OO: O-O | 46.6
- CCOC(=O)COO: O-O | 47.9
- CS(=O)CCO[N+](=O)[O-]: N-O | 40.4
- CCCN[N+](=O)[O-]: N-N | 50.9